Conformers, calculated (isolated molecules, atoms numbered as in the SMILES, hydrogens last, machine-learned potential, ±0.4 kJ/mol)

**O=C(O)[C@@H](N[C@@H]1CO1)c1cccs1**

{"conformer": "1", "shape": "O1-C2-O3-H14 0°; O1-C2-C4-N5 12°; C2-C4-N5-C6 -160°; C4-N5-C6-C7 143°; C2-C4-C9-C10 96°", "relative_energy_kj_per_mol": 0.0}
{"conformer": "2", "shape": "O1-C2-O3-H14 1°; O1-C2-C4-N5 -143°; C2-C4-N5-C6 -169°; C4-N5-C6-C7 141°; C2-C4-C9-C10 101°", "relative_energy_kj_per_mol": 8.2}
{"conformer": "3", "shape": "O1-C2-O3-H14 0°; O1-C2-C4-N5 -41°; C2-C4-N5-C6 -80°; C4-N5-C6-C7 136°; C2-C4-C9-C10 123°", "relative_energy_kj_per_mol": 8.8}
{"conformer": "4", "shape": "O1-C2-O3-H14 -2°; O1-C2-C4-N5 -34°; C2-C4-N5-C6 172°; C4-N5-C6-C7 147°; C2-C4-C9-C10 126°", "relative_energy_kj_per_mol": 9.9}
{"conformer": "5", "shape": "O1-C2-O3-H14 -2°; O1-C2-C4-N5 130°; C2-C4-N5-C6 -65°; C4-N5-C6-C7 146°; C2-C4-C9-C10 119°", "relative_energy_kj_per_mol": 11.6}

**O=C(O)[C@@H](N[C@H]1CO1)c1cccs1**

{"conformer": "1", "shape": "O1-C2-O3-H14 178°; O1-C2-C4-N5 148°; C2-C4-N5-C6 84°; C4-N5-C6-C7 -141°; C2-C4-C9-C10 -16°; hydrogen bond O3-H···O8 1.74 Å", "relative_energy_kj_per_mol": 0.0}
{"conformer": "2", "shape": "O1-C2-O3-H14 -177°; O1-C2-C4-N5 156°; C2-C4-N5-C6 -81°; C4-N5-C6-C7 -144°; C2-C4-C9-C10 106°; hydrogen bond O3-H···N5 2.00 Å", "relative_energy_kj_per_mol": 1.1}
{"conformer": "3", "shape": "O1-C2-O3-H14 -178°; O1-C2-C4-N5 162°; C2-C4-N5-C6 -91°; C4-N5-C6-C7 -143°; C2-C4-C9-C10 -10°; hydrogen bond O3-H···N5 1.95 Å", "relative_energy_kj_per_mol": 2.0}
{"conformer": "4", "shape": "O1-C2-O3-H14 -2°; O1-C2-C4-N5 -25°; C2-C4-N5-C6 -63°; C4-N5-C6-C7 -144°; C2-C4-C9-C10 130°", "relative_energy_kj_per_mol": 6.8}

**O=C(O)[C@@H](NCCO)Oc1ccccc1**

{"conformer": "1", "shape": "O1-C2-O3-H16 -176°; O1-C2-C4-N5 41°; C2-C4-N5-C6 -112°; C4-N5-C6-C7 67°; N5-C6-C7-O8 56°; hydrogen bond O8-H···O1 2.00 Å", "relative_energy_kj_per_mol": 0.0}
{"conformer": "2", "shape": "O1-C2-O3-H16 -2°; O1-C2-C4-N5 -14°; C2-C4-N5-C6 -80°; C4-N5-C6-C7 -162°; N5-C6-C7-O8 58°", "relative_energy_kj_per_mol": 2.5}
{"conformer": "3", "shape": "O1-C2-O3-H16 -179°; O1-C2-C4-N5 50°; C2-C4-N5-C6 60°; C4-N5-C6-C7 173°; N5-C6-C7-O8 -63°", "relative_energy_kj_per_mol": 7.3}
{"conformer": "4", "shape": "O1-C2-O3-H16 172°; O1-C2-C4-N5 86°; C2-C4-N5-C6 -176°; C4-N5-C6-C7 164°; N5-C6-C7-O8 -59°", "relative_energy_kj_per_mol": 8.1}
{"conformer": "5", "shape": "O1-C2-O3-H16 172°; O1-C2-C4-N5 89°; C2-C4-N5-C6 -173°; C4-N5-C6-C7 -173°; N5-C6-C7-O8 60°", "relative_energy_kj_per_mol": 11.9}